Bonds broken and formed, calculated (isolated molecules, 298.15 K, bond dissociation enthalpies in kJ/mol, machine-learned potential, ±2 kJ/mol)

C1CCC23CCCC2NCOCCC3C1 + Cl → ClC1CCCC2CCOCNC3CCCC123 + [H][H]
Broken: C-H in C1CCC23CCCC2NCOCCC3C1 411.5, Cl-H in Cl 431.1
Formed: C-Cl in ClC1CCCC2CCOCNC3CCCC123 346.3, H-H in [H][H] 435.4
ΔH = 842.6 - 781.7 = 60.9 kJ/mol

C=CCOc1cccc(C=C)c1 + Br → C=Cc1cccc(OCBr)c1 + C=C
Broken: C-C in C=CCOc1cccc(C=C)c1 409.5, Br-H in Br 364.7
Formed: C-Br in C=Cc1cccc(OCBr)c1 286.7, C-H in C=C 462.1
ΔH = 774.2 - 748.8 = 25.4 kJ/mol